# Electron affinities of radicals (calculated, gas phase, 298.15 K, machine-learned potential, ±0.5 kcal/mol)

radical,anion,electron affinity (kcal/mol)
[C]#CCCOC=C,[C-]#CCCOC=C,70.8
[C]#CCCOC=CC#N,[C-]#CCCOC=CC#N,78.6